## Calculated enthalpies of isomers of C10H15N3O3S2 (isolated molecules, 298.15 K, machine-learned potential, ±1.2 kJ/mol)

isomer: enthalpy above the lowest of these (kJ/mol)
C/C(=C(\S)c1cnon1)[C@@H]1CC[C@H](S(C)(=O)=O)N1: 0.0
C/C(=C(\S)c1cnon1)[C@@H]1CC[C@@H](S(C)(=O)=O)N1: 7.3
C/C(=C(/S)c1cnon1)[C@@H]1CC[C@H](S(C)(=O)=O)N1: 7.5
C/C(=C(/S)c1cnon1)[C@@H]1CC[C@@H](S(C)(=O)=O)N1: 13.4